**Computed isomers (gas phase, 298.15 K)**

**C10H6F3NO3 (±3 kJ/mol)**

{"isomer": "O=[N+]([O-])c1ccc([C@H]2C=C2OC(F)(F)F)cc1", "delta_h_relative_to_the_lowest_isomer_listed_kj_per_mol": 167}
{"isomer": "O=[N+]([O-])c1ccc(C=C=COC(F)(F)F)cc1", "delta_h_relative_to_the_lowest_isomer_listed_kj_per_mol": 82}
{"isomer": "O=C=C(Cc1ccc(C(F)(F)F)cc1)[N+](=O)[O-]", "delta_h_relative_to_the_lowest_isomer_listed_kj_per_mol": 0}

**C10H11FO (±0.9 kJ/mol)**

{"isomer": "FC[C@H]1O[C@H]1Cc1ccccc1", "delta_h_relative_to_the_lowest_isomer_listed_kj_per_mol": 4}
{"isomer": "FC[C@H]1O[C@@H]1Cc1ccccc1", "delta_h_relative_to_the_lowest_isomer_listed_kj_per_mol": 0}